Reaction enthalpies from bond strengths (calculated, gas phase, 298.15 K, bond dissociation enthalpies in kJ/mol, ±1.9 kJ/mol):

ClC#Cc1c[nH]nn1 + F → Fc1c[nH]nn1 + C#CCl
Broken: C-C in ClC#Cc1c[nH]nn1 606.6, F-H in F 570.3
Formed: C-F in Fc1c[nH]nn1 539.6, C-H in C#CCl 554.8
ΔH = 1176.9 - 1094.4 = 82.5 kJ/mol

c1ccoc1 + BrBr → Br + Brc1ccco1
Broken: H-C in c1ccoc1 501.7, Br-Br in BrBr 192.5
Formed: H-Br in Br 364.7, C-Br in Brc1ccco1 359.6
ΔH = 694.2 - 724.3 = -30.1 kJ/mol